Effects of one substituent, computed (isolated molecules, 298.15 K, machine-learned potential, ±0.5 kcal/mol)

Bond dissociation enthalpy

substituent      molecule             product                       bond dissociation enthalpy (kcal/mol)
chloro           NCC(N)CCl            N[CH]C(N)CCl + [H]            90.5
methylthio       CSCC(N)CN            CSCC(N)[CH]N + [H]            90.6
methyl           CCC(N)CN             CCC(N)[CH]N + [H]             90.8
methoxy          COCC(N)CN            COCC(N)[CH]N + [H]            90.8
cyano            N#CCC(N)CN           N#CCC(N)[CH]N + [H]           91.1
acetyl           CC(=O)CC(N)CN        CC(=O)CC(N)[CH]N + [H]        91.1
isopropyl        CC(C)CC(N)CN         CC(C)CC(N)[CH]N + [H]         91.1
ethynyl          C#CCC(N)CN           C#CCC(N)[CH]N + [H]           91.1
methoxycarbonyl  COC(=O)CC(N)CN       COC(=O)CC(N)[CH]N + [H]       91.3
acetoxy          CC(=O)OCC(N)CN       CC(=O)OCC(N)[CH]N + [H]       91.5
methylsulfonyl   CS(=O)(=O)CC(N)CN    CS(=O)(=O)CC(N)[CH]N + [H]    91.5
phenyl           NCC(N)Cc1ccccc1      N[CH]C(N)Cc1ccccc1 + [H]      91.5
amino            NCC(N)CN             N[CH]C(N)CN + [H]             91.5
mercapto         NCC(N)CS             N[CH]C(N)CS + [H]             91.8
ethyl            CCCC(N)CN            CCCC(N)[CH]N + [H]            91.8
fluoro           NCC(N)CF             N[CH]C(N)CF + [H]             92.0
cyclopropyl      NCC(N)CC1CC1         N[CH]C(N)CC1CC1 + [H]         92.0
acetamido        CC(=O)NCC(N)CN       CC(=O)NCC(N)[CH]N + [H]       92.0
H                CC(N)CN              CC(N)[CH]N + [H]              92.1
dimethylamino    CN(C)CC(N)CN         CN(C)CC(N)[CH]N + [H]         92.1
tert-butyl       CC(C)(C)CC(N)CN      CC(C)(C)CC(N)[CH]N + [H]      92.3
hydroxymethyl    NCC(N)CCO            N[CH]C(N)CCO + [H]            92.3
trifluoromethyl  NCC(N)CC(F)(F)F      N[CH]C(N)CC(F)(F)F + [H]      92.4
vinyl            C=CCC(N)CN           C=CCC(N)[CH]N + [H]           92.5
aminomethyl      NCCC(N)CN            N[CH]C(N)CCN + [H]            92.7
carboxy          NCC(N)CC(=O)O        N[CH]C(N)CC(=O)O + [H]        92.7
bromo            NCC(N)CBr            N[CH]C(N)CBr + [H]            92.8
benzyl           NCC(N)CCc1ccccc1     N[CH]C(N)CCc1ccccc1 + [H]     92.8
hydroxy          NCC(N)CO             N[CH]C(N)CO + [H]             92.9
carbamoyl        NCC(N)CC(N)=O        N[CH]C(N)CC(N)=O + [H]        92.9
nitro            NCC(N)C[N+](=O)[O-]  N[CH]C(N)C[N+](=O)[O-] + [H]  93.1
formyl           NCC(N)CC=O           N[CH]C(N)CC=O + [H]           93.2

Deprotonation enthalpy

substituent      molecule                 product                      deprotonation enthalpy (kcal/mol)
nitro            C=CCC(=O)OC[N+](=O)[O-]  C=CCC(=O)O[CH-][N+](=O)[O-]  348.5
formyl           C=CCC(=O)OCC=O           C=CCC(=O)O[CH-]C=O           355.8
acetyl           C=CCC(=O)OCC(C)=O        C=CCC(=O)O[CH-]C(C)=O        359.1
methylsulfonyl   C=CCC(=O)OCS(C)(=O)=O    C=CCC(=O)O[CH-]S(C)(=O)=O    361.6
cyano            C=CCC(=O)OCC#N           C=CCC(=O)O[CH-]C#N           362.1
carboxy          C=CCC(=O)OCC(=O)O        C=CCC(=O)O[CH-]C(=O)O        362.8
methoxycarbonyl  C=CCC(=O)OCC(=O)OC       C=CCC(=O)O[CH-]C(=O)OC       367.2
carbamoyl        C=CCC(=O)OCC(N)=O        C=CCC(=O)O[CH-]C(N)=O        368.4